**Computed bonds broken and formed (isolated molecules, 298.15 K, bond dissociation enthalpies in kJ/mol, ±2 kJ/mol)**

Nc1ccc(C=O)cc1 + O -> O=CO + Nc1ccccc1: ΔH -9 kJ/mol
  broken: C-C in Nc1ccc(C=O)cc1 427, O-H in O 496
  formed: C-O in O=CO 457, C-H in Nc1ccccc1 475